# Proton affinities, calculated (isolated molecules, 298.15 K, from a machine-learned potential, ±3 kJ/mol)

## OCc1c(NC2CCCC3CCCC32)ccc2c1CCSC2

ion formed: atom; proton affinity (kJ/mol)
OCc1c([NH2+]C2CCCC3CCCC32)ccc2c1CCSC2: N; 981.6
OCc1c(NC2CCCC3CCCC32)ccc2c1CC[SH+]C2: S; 892.7

## OCc1c(NO)ncn1CNC1CCC2CCSC21

OCc1c(NO)ncn1C[NH2+]C1CCC2CCSC21: N; 976.8
OCc1c(NO)[nH+]cn1CNC1CCC2CCSC21: N; 950.5
OCc1c([NH2+]O)ncn1CNC1CCC2CCSC21: N; 932.5
OCc1c(N[OH2+])ncn1CNC1CCC2CCSC21: O; 880.8

## OCc1cc(C(F)(F)F)nnc1C(F)(F)F

OCc1cc(C(F)(F)F)[nH+]nc1C(F)(F)F: N; 865.6
OCc1cc(C(F)(F)F)n[nH+]c1C(F)(F)F: N; 859.6
[OH2+]Cc1cc(C(F)(F)F)nnc1C(F)(F)F: O; 724.3

## OCc1cc(O)c[nH]1

OCc1cc([OH2+])c[nH]1: O; 776.1